Bond strengths (calculated, isolated molecules, 298.15 K, some bonds left out, from a machine-learned potential, ±2 kJ/mol):

COC(=O)C1COC(=O)C1C(C)C:

| bond | radicals formed | bond dissociation enthalpy (kJ/mol) |
| --- | --- | --- |
| C-C | COC(=O)C1[CH]C(=O)OC1 + C[CH]C | 356.9 |
| C-C | C[CH]C1C(=O)OCC1C(=O)OC + [CH3] | 371.8 |
| C-O | [CH3] + CC(C)C1C(=O)OCC1C([O])=O | 373.8 |
| C-C | CO[C]=O + CC(C)C1[CH]COC1=O | 383.2 |
| C-H | COC(=O)[C]1COC(=O)C1C(C)C + [H] | 385.3 |
| C-H | COC(=O)C1COC(=O)[C]1C(C)C + [H] | 390.4 |
| C-H | COC(=O)C1COC(=O)C1[C](C)C + [H] | 407.8 |
| C-H | COC(=O)C1[CH]OC(=O)C1C(C)C + [H] | 410.6 |
| C-H | [CH2]OC(=O)C1COC(=O)C1C(C)C + [H] | 417.6 |
| C-H | [CH2]C(C)C1C(=O)OCC1C(=O)OC + [H] | 424.9 |
| C-O | C[O] + CC(C)C1C(=O)OCC1[C]=O | 428.6 |

[SiH3]c1ccc(S)s1:

| bond | radicals formed | bond dissociation enthalpy (kJ/mol) |
| --- | --- | --- |
| S-H | [SiH3]c1ccc([S])s1 + [H] | 313.8 |
| Si-H | [SiH2]c1ccc(S)s1 + [H] | 377.2 |
| C-S | [SiH3]c1cc[c]s1 + [SH] | 382.7 |
| C-Si | [SiH3] + Sc1cc[c]s1 | 440.8 |
| C-H | [SiH3]c1[c]cc(S)s1 + [H] | 478.4 |
| C-H | [SiH3]c1c[c]c(S)s1 + [H] | 486.0 |

NC(=O)c1ccc(OC(F)(F)F)s1:

| bond | radicals formed | bond dissociation enthalpy (kJ/mol) |
| --- | --- | --- |
| C-O | NC(=O)c1ccc([O])s1 + F[C](F)F | 265.7 |
| C-N | [NH2] + O=[C]c1ccc(OC(F)(F)F)s1 | 406.2 |
| C-C | N[C]=O + FC(F)(F)Oc1cc[c]s1 | 438.9 |
| C-O | NC(=O)c1cc[c]s1 + [O]C(F)(F)F | 456.2 |
| N-H | [NH]C(=O)c1ccc(OC(F)(F)F)s1 + [H] | 462.1 |
| C-H | NC(=O)c1[c]cc(OC(F)(F)F)s1 + [H] | 477.5 |
| C-H | NC(=O)c1c[c]c(OC(F)(F)F)s1 + [H] | 490.4 |
| C-F | NC(=O)c1ccc(O[C](F)F)s1 + [F] | 531.5 |

N#Cc1ccc(C#[N+][O-])cc1:

| bond | radicals formed | bond dissociation enthalpy (kJ/mol) |
| --- | --- | --- |
| C-C | N#Cc1cc[c]cc1 + [C]#[N+][O-] | 458.2 |
| C-H | N#Cc1[c]cc(C#[N+][O-])cc1 + [H] | 481.4 |
| C-H | N#Cc1c[c]c(C#[N+][O-])cc1 + [H] | 481.4 |
| C-C | [C]#N + [O-][N+]#Cc1cc[c]cc1 | 554.2 |

O=C1NC([N+](=O)[O-])C1c1ccc([N+](=O)[O-])cc1:

| bond | radicals formed | bond dissociation enthalpy (kJ/mol) |
| --- | --- | --- |
| C-N | O=C1N[CH]C1c1ccc([N+](=O)[O-])cc1 + O=[N+][O-] | 246.9 |
| C-H | O=C1NC([N+](=O)[O-])[C]1c1ccc([N+](=O)[O-])cc1 + [H] | 363.1 |
| C-H | O=C1N[C]([N+](=O)[O-])C1c1ccc([N+](=O)[O-])cc1 + [H] | 397.1 |
| C-C | O=C1[CH]C([N+](=O)[O-])N1 + O=[N+]([O-])c1cc[c]cc1 | 438.4 |
| C-H | O=C1NC([N+](=O)[O-])C1c1[c]cc([N+](=O)[O-])cc1 + [H] | 477.4 |
| C-H | O=C1NC([N+](=O)[O-])C1c1c[c]c([N+](=O)[O-])cc1 + [H] | 484.5 |